Calculated isomers (isolated molecules, 298.15 K)

C7H9F3O4 (±0.6 kcal/mol)

isomer	enthalpy above the lowest of these (kcal/mol)
C[C@H](CC(=O)O)OC(=O)CC(F)(F)F	0.0
CC(=O)C[C@H](COC(F)(F)F)C(=O)O	9.9
O=C(O)[C@H]1C[C@@H](OC(F)(F)F)CCO1	17.0
CC(=O)CCOC(=O)COC(F)(F)F	24.7
COCC(=O)CCC(=O)OC(F)(F)F	32.0

C18H21N5O (±1 kcal/mol)

isomer	enthalpy above the lowest of these (kcal/mol)
O=C(Nc1ccccc1)N[C@H]1CN[C@H]2Cc3nccnc3C[C@@H]2C1	0.0
CN(c1cnccc1NC(=O)n1cnc2ccccc21)C(C)(C)C	8.6
OCc1c[nH]nc1NCc1ccc(C#C[C@H]2CC[C@@H]3N[C@@H]3C2)cn1	94.9

C6H11ClO (±0.4 kcal/mol)

isomer	enthalpy above the lowest of these (kcal/mol)
O[C@H]1CCCC[C@@H]1Cl	0.0
CC(=O)[C@H](C)CCCl	5.4
CO[C@H]1CC[C@H](Cl)C1	17.7
CC/C=C/[C@H](O)CCl	22.3
OCC[C@H]1CC[C@@H]1Cl	26.4
ClCCCC[C@H]1CO1	36.6

C9H15O2P (±0.5 kcal/mol)

isomer	enthalpy above the lowest of these (kcal/mol)
CP(C)[C@H]1CCC=C1CC(=O)O	0.0
C=CC[C@H]1COC(=O)[C@@H]1P(C)C	11.6
C=C(C)C(=O)CCC(=O)P(C)C	18.8
C=C(C)CC(=O)/C=C(\O)P(C)C	20.0
CP(C)/C=C(\CC(=O)O)C1CC1	23.0
C=C(C)COC(=O)/C=C/P(C)C	25.1
CC(=O)O/C=C\[C@H]1C[C@@H]1P(C)C	29.2
CP(C)CC(=O)C(=O)CC1CC1	30.4
C#CC[C@H](CP(C)C)OC(C)=O	35.6
C=CCC(=O)/C=C\[C@H](O)P(C)C	37.9
C=C(CO/C=C/C(C)=O)P(C)C	40.5
C=C(CO/C=C\[C@H]1CO1)P(C)C	72.8

C19H34N2O2 (±1 kcal/mol)

isomer	enthalpy above the lowest of these (kcal/mol)
CC[C@]1([C@H](O)[C@@H]2CCCC[C@H]3NCCC[C@@H]23)CCC[C@H]1C(N)=O	0.0
C[C@H]1C[C@H](C(=O)NCN[C@@H]2CCC[C@@H]3C[C@@H](C(C)(C)C)[C@@H]32)CO1	14.5
NCO[C@H](C(=O)[C@H]1CCCNCC1)[C@@H]1CCC[C@@H]2CCCC[C@H]21	15.3
CN[C@H]1CCCN[C@H]([C@H](O)[C@@H]2C[C@@H]3[C@H]2CC[C@H]2CCCC[C@H]23)O1	29.7
CN([C@H]1CC[C@H]2CNCC[C@H]2OC1)[C@H]1CCO[C@H]2CCCC[C@H]12	38.8

C15H20N4O2S (±0.3 kcal/mol)

isomer	enthalpy above the lowest of these (kcal/mol)
CC(=O)N[C@]1(N)C[C@H](C(=O)Nc2cccc3c2SCC3)CN1	0.0
CC(=O)N[C@]1(N)C[C@@H](C(=O)Nc2cccc3c2SCC3)CN1	0.4

C8H11BrO2 (±0.2 kcal/mol)

isomer	enthalpy above the lowest of these (kcal/mol)
C=C[C@H](Br)OC/C=C/[C@H]1CO1	0.0
C=C[C@H](Br)OC/C=C/[C@@H]1CO1	0.0
C=C[C@H](Br)OC/C=C\[C@H]1CO1	0.7
C=C[C@H](Br)OC/C=C\[C@@H]1CO1	0.7

C11H14O (±0.5 kcal/mol)

isomer	enthalpy above the lowest of these (kcal/mol)
c1ccc([C@H]2CCCCO2)cc1	0.0
C/C=C/OCCc1ccccc1	16.7
CCOc1cccc(C2CC2)c1	21.8
CC(=O)[C@@H]1C=C[C@@H](C2CC2)C=C1	36.6
C=C/C=C(\C(=C)C)C(=O)CC=C	46.4